**Calculated bond lengths and angles (gas phase, atoms numbered as in the SMILES, hydrogens last)**

NC/C=C/C=C\C=C/O:

| bond | length (Å) |
| --- | --- |
| N1-C2 | 1.464 |
| C2-C3 | 1.493 |
| C3=C4 | 1.341 |
| C4-C5 | 1.449 |
| C5=C6 | 1.351 |
| C6-C7 | 1.446 |
| C7=C8 | 1.343 |
| C8-O9 | 1.357 |

| angle | value (degrees) |
| --- | --- |
| N1-C2-C3 | 109.7 |
| C2-C3-C4 | 124.0 |
| C3-C4-C5 | 123.1 |
| C4-C5-C6 | 126.0 |
| C5-C6-C7 | 126.3 |
| C6-C7-C8 | 124.9 |
| C7-C8-O9 | 127.0 |

NC/C=C/C=C\C=C\O:

| bond | length (Å) |
| --- | --- |
| N1-C2 | 1.466 |
| C2-C3 | 1.497 |
| C3=C4 | 1.342 |
| C4-C5 | 1.450 |
| C5=C6 | 1.350 |
| C6-C7 | 1.447 |
| C7=C8 | 1.340 |
| C8-O9 | 1.356 |

| angle | value (degrees) |
| --- | --- |
| N1-C2-C3 | 114.6 |
| C2-C3-C4 | 124.1 |
| C3-C4-C5 | 123.7 |
| C4-C5-C6 | 126.0 |
| C5-C6-C7 | 126.6 |
| C6-C7-C8 | 121.4 |
| C7-C8-O9 | 126.3 |

NC/C=C/C=C\C=C\c1ccc(C(F)(F)F)cc1:

| bond | length (Å) |
| --- | --- |
| N1-C2 | 1.458 |
| C2-C3 | 1.497 |
| C3=C4 | 1.341 |
| C4-C5 | 1.449 |
| C5=C6 | 1.352 |
| C6-C7 | 1.444 |
| C7=C8 | 1.347 |
| C8-C9 | 1.461 |
| C9:C10 | 1.397 |
| C10:C11 | 1.390 |
| C11:C12 | 1.387 |
| C12-C13 | 1.497 |
| C13-F14 | 1.336 |
| C13-F15 | 1.341 |
| C13-F16 | 1.342 |
| C12:C17 | 1.395 |
| C17:C18 | 1.383 |
| C18:C9 | 1.403 |

| angle | value (degrees) |
| --- | --- |
| N1-C2-C3 | 112.3 |
| C2-C3-C4 | 125.0 |
| C3-C4-C5 | 122.5 |
| C4-C5-C6 | 126.2 |
| C5-C6-C7 | 125.9 |
| C6-C7-C8 | 122.3 |
| C7-C8-C9 | 126.6 |
| C8-C9-C10 | 118.8 |
| C8-C9-C18 | 123.1 |
| C10-C9-C18 | 118.1 |
| C9-C10-C11 | 121.4 |
| C10-C11-C12 | 119.5 |
| C11-C12-C13 | 121.2 |
| C11-C12-C17 | 120.1 |

NC/C=C/C=C/C=C\c1ccncc1:

| bond | length (Å) |
| --- | --- |
| N1-C2 | 1.463 |
| C2-C3 | 1.493 |
| C3=C4 | 1.341 |
| C4-C5 | 1.446 |
| C5=C6 | 1.349 |
| C6-C7 | 1.446 |
| C7=C8 | 1.348 |
| C8-C9 | 1.468 |
| C9:C10 | 1.396 |
| C10:C11 | 1.387 |
| C11:N12 | 1.336 |
| N12:C13 | 1.335 |
| C13:C14 | 1.389 |
| C14:C9 | 1.396 |

| angle | value (degrees) |
| --- | --- |
| N1-C2-C3 | 109.7 |
| C2-C3-C4 | 124.2 |
| C3-C4-C5 | 123.6 |
| C4-C5-C6 | 123.7 |
| C5-C6-C7 | 122.5 |
| C6-C7-C8 | 127.1 |
| C7-C8-C9 | 127.0 |
| C8-C9-C10 | 119.8 |
| C8-C9-C14 | 123.5 |
| C10-C9-C14 | 116.7 |
| C9-C10-C11 | 119.6 |
| C10-C11-N12 | 123.9 |
| C11-N12-C13 | 116.4 |
| N12-C13-C14 | 124.1 |